**Conformers of N#Cc1ccc(C(N)=O)c(CN)c1, calculated (isolated molecules, atoms numbered as in the SMILES, hydrogens last, ±0.4 kJ/mol)**

| conformer | shape | ΔE (kJ/mol) |
| --- | --- | --- |
| 1 | C5-C6-C7-N8 -147°; C6-C7-N8-H16 175°; C6-C10-C11-N12 -79°; C10-C11-N12-H20 -57°; hydrogen bond N8-H···N12 1.97 Å | 0.00 |
| 2 | C5-C6-C7-N8 -42°; C6-C7-N8-H16 -17°; C6-C10-C11-N12 83°; C10-C11-N12-H20 55°; hydrogen bond N12-H···O9 2.22 Å | 9.90 |
| 3 | C5-C6-C7-N8 -40°; C6-C7-N8-H16 -175°; C6-C10-C11-N12 -166°; C10-C11-N12-H20 -165° | 14.58 |
| 4 | C5-C6-C7-N8 -37°; C6-C7-N8-H16 -176°; C6-C10-C11-N12 -60°; C10-C11-N12-H20 74° | 15.76 |
| 5 | C5-C6-C7-N8 -38°; C6-C7-N8-H16 -174°; C6-C10-C11-N12 -174°; C10-C11-N12-H20 -81° | 17.36 |